Conformers (calculated, gas phase, atoms numbered as in the SMILES, hydrogens last, ±0.1 kcal/mol)

C#C[C@H]1CCCC[C@H](C(=O)O)C1:

| conformer | shape | energy above the lowest (kcal/mol) |
| --- | --- | --- |
| 1 | C7-C8-C9-O10 -33°; C8-C9-O11-H24 176° | 0.00 |
| 2 | C7-C8-C9-O10 -100°; C8-C9-O11-H24 -177° | 0.00 |
| 3 | C7-C8-C9-O10 -96°; C8-C9-O11-H24 -176° | 0.52 |
| 4 | C7-C8-C9-O10 130°; C8-C9-O11-H24 -179° | 1.05 |
| 5 | C7-C8-C9-O10 -100°; C8-C9-O11-H24 -177° | 2.02 |

C#C[C@H]1CCCC[C@@H](C(=O)O)C1:

| conformer | shape | energy above the lowest (kcal/mol) |
| --- | --- | --- |
| 1 | C7-C8-C9-O10 13°; C8-C9-O11-H24 -178° | 0.00 |
| 2 | C7-C8-C9-O10 118°; C8-C9-O11-H24 179° | 0.35 |
| 3 | C7-C8-C9-O10 94°; C8-C9-O11-H24 177° | 0.59 |
| 4 | C7-C8-C9-O10 14°; C8-C9-O11-H24 -178° | 0.89 |
| 5 | C7-C8-C9-O10 -126°; C8-C9-O11-H24 179° | 0.95 |

CC(=O)N[C@H](F)Cl:

| conformer | shape | energy above the lowest (kcal/mol) |
| --- | --- | --- |
| 1 | C1-C2-N4-C5 178°; C2-N4-C5-F6 -109° | 0.00 |
| 2 | C1-C2-N4-C5 -12°; C2-N4-C5-F6 -81° | 2.01 |
| 3 | C1-C2-N4-C5 -15°; C2-N4-C5-F6 59° | 3.39 |
| 4 | C1-C2-N4-C5 175°; C2-N4-C5-F6 63° | 5.15 |

ONC1CCNCC1:

| conformer | shape | energy above the lowest (kcal/mol) |
| --- | --- | --- |
| 1 | H9-O1-N2-C3 -124°; O1-N2-C3-C4 -166°; N2 on C3 equatorial | 0.00 |
| 2 | H9-O1-N2-C3 -126°; O1-N2-C3-C4 -55°; N2 on C3 equatorial | 0.47 |
| 3 | H9-O1-N2-C3 -125°; O1-N2-C3-C4 71°; N2 on C3 equatorial | 0.81 |
| 4 | H9-O1-N2-C3 127°; O1-N2-C3-C4 167°; N2 on C3 axial | 1.18 |
| 5 | H9-O1-N2-C3 124°; O1-N2-C3-C4 55°; N2 on C3 axial | 1.99 |

C=CCOP(=O)(O)O:

| conformer | shape | energy above the lowest (kcal/mol) |
| --- | --- | --- |
| 1 | C1-C2-C3-O4 0°; C2-C3-O4-P5 174°; C3-O4-P5-O6 -49°; O4-P5-O7-H14 -155°; O4-P5-O8-H15 101° | 0.00 |
| 2 | C1-C2-C3-O4 -126°; C2-C3-O4-P5 173°; C3-O4-P5-O6 -50°; O4-P5-O7-H14 99°; O4-P5-O8-H15 -155° | 0.25 |
| 3 | C1-C2-C3-O4 -124°; C2-C3-O4-P5 -172°; C3-O4-P5-O6 51°; O4-P5-O7-H14 -102°; O4-P5-O8-H15 156° | 0.26 |
| 4 | C1-C2-C3-O4 0°; C2-C3-O4-P5 180°; C3-O4-P5-O6 180°; O4-P5-O7-H14 113°; O4-P5-O8-H15 -112° | 1.19 |
| 5 | C1-C2-C3-O4 125°; C2-C3-O4-P5 171°; C3-O4-P5-O6 180°; O4-P5-O7-H14 166°; O4-P5-O8-H15 -106° | 1.26 |